Computed enthalpies of isomers (isolated molecules, 298.15 K, from a machine-learned potential, ±0.2 kcal/mol):

C9H12BN3O4S

isomer,enthalpy above the lowest of these (kcal/mol)
N#C[C@H]1C[C@@H]([C@H](O)B(O)O)[C@H](NO)c2ncsc21,5.9
N#C[C@H]1C[C@H]([C@@H](O)B(O)O)[C@H](NO)c2ncsc21,4.6
N#C[C@H]1C[C@H]([C@@H](O)B(O)O)[C@@H](NO)c2ncsc21,2.7
N#C[C@H]1C[C@H]([C@H](O)B(O)O)[C@@H](NO)c2ncsc21,0.0

C13H16O2

isomer,enthalpy above the lowest of these (kcal/mol)
COc1ccc(/C(C)=C/CC(C)=O)cc1,0.3
COc1ccc(/C(C)=C\CC(C)=O)cc1,0.0

C6H8O4

isomer,enthalpy above the lowest of these (kcal/mol)
O=C[C@H](O)/C=C\CC(=O)O,0.6
O=C[C@H](O)/C=C/CC(=O)O,0.0

C7H14ClNO

isomer,enthalpy above the lowest of these (kcal/mol)
CO/C(CC(C)C)=N\CCl,5.3
CO/C(CC(C)C)=N/CCl,0.0